# Computed conformers (isolated molecules, atoms numbered as in the SMILES, hydrogens last, from a machine-learned potential, ±0.1 kcal/mol)

## CC(=O)Nc1cc(N)cc(CN)c1

conformer,shape,relative energy (kcal/mol)
1,C1-C2-N4-C5 176°; C2-N4-C5-C6 7°; C6-C7-N8-H19 -24°; C9-C10-C11-N12 -148°; C10-C11-N12-H24 -176°,0.00
2,C1-C2-N4-C5 -177°; C2-N4-C5-C6 -5°; C6-C7-N8-H19 25°; C9-C10-C11-N12 86°; C10-C11-N12-H24 57°,0.22
3,C1-C2-N4-C5 179°; C2-N4-C5-C6 2°; C6-C7-N8-H19 -26°; C9-C10-C11-N12 36°; C10-C11-N12-H24 64°,0.36
4,C1-C2-N4-C5 -176°; C2-N4-C5-C6 176°; C6-C7-N8-H19 158°; C9-C10-C11-N12 -31°; C10-C11-N12-H24 176°,0.80
5,C1-C2-N4-C5 -176°; C2-N4-C5-C6 173°; C6-C7-N8-H19 -28°; C9-C10-C11-N12 -95°; C10-C11-N12-H24 -59°,0.85

## CC#CC[C@@H](C)OC(=O)COC

conformer,shape,relative energy (kcal/mol)
1,C3-C4-C5-C6 65°; C4-C5-O7-C8 81°; C5-O7-C8-O9 0°; O7-C8-C10-O11 178°; C8-C10-O11-C12 74°,0.00
2,C3-C4-C5-C6 65°; C4-C5-O7-C8 82°; C5-O7-C8-O9 0°; O7-C8-C10-O11 -178°; C8-C10-O11-C12 -74°,0.02
3,C3-C4-C5-C6 66°; C4-C5-O7-C8 156°; C5-O7-C8-O9 -1°; O7-C8-C10-O11 -180°; C8-C10-O11-C12 -74°,0.10
4,C3-C4-C5-C6 65°; C4-C5-O7-C8 156°; C5-O7-C8-O9 0°; O7-C8-C10-O11 177°; C8-C10-O11-C12 75°,0.12
5,C3-C4-C5-C6 -59°; C4-C5-O7-C8 76°; C5-O7-C8-O9 1°; O7-C8-C10-O11 -179°; C8-C10-O11-C12 -74°,0.16

## N=C(CN)OCc1ccccc1

conformer,shape,relative energy (kcal/mol)
1,N1-C2-C3-N4 12°; C2-C3-N4-H16 -160°; N1-C2-O5-C6 5°; C2-O5-C6-C7 85°; O5-C6-C7-C8 78°; hydrogen bond N1-H···N4 2.27 Å,0.00
2,N1-C2-C3-N4 -9°; C2-C3-N4-H16 -83°; N1-C2-O5-C6 1°; C2-O5-C6-C7 88°; O5-C6-C7-C8 83°; hydrogen bond N1-H···N4 2.26 Å,0.01
3,N1-C2-C3-N4 -11°; C2-C3-N4-H16 159°; N1-C2-O5-C6 -1°; C2-O5-C6-C7 178°; O5-C6-C7-C8 -82°; hydrogen bond N1-H···N4 2.28 Å,0.26
4,N1-C2-C3-N4 -12°; C2-C3-N4-H16 -82°; N1-C2-O5-C6 -2°; C2-O5-C6-C7 179°; O5-C6-C7-C8 -130°; hydrogen bond N1-H···N4 2.28 Å,0.32
5,N1-C2-C3-N4 126°; C2-C3-N4-H16 57°; N1-C2-O5-C6 0°; C2-O5-C6-C7 -178°; O5-C6-C7-C8 -75°,1.79